## Bond lengths and angles, calculated (gas phase, atoms numbered as in the SMILES, hydrogens last)

### CN[C@H]1CC[C@]2(NS(=O)(=O)[C@@H]3C[C@H]([N+](=O)[O-])CCCS3)C[C@H]2N1

bond: length (Å)
- C1-N2: 1.457
- N2-C3: 1.448
- C3-C4: 1.569
- C4-C5: 1.562
- C5-C6: 1.512
- C6-N7: 1.455
- N7-S8: 1.629
- S8=O9: 1.426
- S8=O10: 1.425
- S8-C11: 1.804
- C11-C12: 1.529
- C12-C13: 1.525
- C13-N14: 1.507
- N14=O15: 1.219
- N14-O16: 1.222
- C13-C17: 1.528
- C17-C18: 1.530
- C18-C19: 1.528
- C19-S20: 1.812
- C6-C21: 1.532
- C21-C22: 1.486
- C22-N23: 1.434
- N23-C3: 1.491
- C22-C6: 1.515
- S20-C11: 1.809

angle: value (degrees)
- C1-N2-C3: 113.9
- N2-C3-C4: 109.4
- N2-C3-N23: 106.1
- C4-C3-N23: 118.3
- C3-C4-C5: 117.7
- C4-C5-C6: 103.1
- C5-C6-N7: 113.2
- C5-C6-C21: 138.6
- C5-C6-C22: 104.6
- N7-C6-C21: 108.2
- N7-C6-C22: 111.3
- C21-C6-C22: 58.4
- C6-N7-S8: 121.4
- N7-S8-O9: 108.5

### CN[C@H]1CC[C@]2([P@](C)[C@](C)(COC(C)C)C(C)C)[C@H]([C@@H]1F)[C@H]2O

bond: length (Å)
- C1-N2: 1.456
- N2-C3: 1.459
- C3-C4: 1.524
- C4-C5: 1.523
- C5-C6: 1.529
- C6-P7: 1.829
- P7-C8: 1.834
- P7-C9: 1.886
- C9-C10: 1.537
- C9-C11: 1.526
- C11-O12: 1.409
- O12-C13: 1.428
- C13-C14: 1.521
- C13-C15: 1.520
- C9-C16: 1.552
- C16-C17: 1.528
- C16-C18: 1.530
- C6-C19: 1.540
- C19-C20: 1.498
- C20-F21: 1.404
- C19-C22: 1.488
- C22-O23: 1.394
- C20-C3: 1.523
- C22-C6: 1.526

angle: value (degrees)
- C1-N2-C3: 113.3
- N2-C3-C4: 112.0
- N2-C3-C20: 108.6
- C4-C3-C20: 109.5
- C3-C4-C5: 112.1
- C4-C5-C6: 112.4
- C5-C6-P7: 123.6
- C5-C6-C19: 116.6
- C5-C6-C22: 114.6
- P7-C6-C19: 114.2
- P7-C6-C22: 112.0
- C19-C6-C22: 58.1
- C6-P7-C8: 100.9
- C6-P7-C9: 111.0

### CN[C@H]1CC[C@]2([P@](C)[C@@](C)(COC(C)C)C(C)C)[C@H]([C@H]1F)[C@@H]2O

bond: length (Å)
- C1-N2: 1.458
- N2-C3: 1.462
- C3-C4: 1.523
- C4-C5: 1.524
- C5-C6: 1.531
- C6-P7: 1.854
- P7-C8: 1.838
- P7-C9: 1.904
- C9-C10: 1.530
- C9-C11: 1.538
- C11-O12: 1.413
- O12-C13: 1.423
- C13-C14: 1.519
- C13-C15: 1.513
- C9-C16: 1.557
- C16-C17: 1.526
- C16-C18: 1.529
- C6-C19: 1.545
- C19-C20: 1.500
- C20-F21: 1.404
- C19-C22: 1.497
- C22-O23: 1.379
- C20-C3: 1.518
- C22-C6: 1.522

angle: value (degrees)
- C1-N2-C3: 113.5
- N2-C3-C4: 112.6
- N2-C3-C20: 109.5
- C4-C3-C20: 107.7
- C3-C4-C5: 111.9
- C4-C5-C6: 114.0
- C5-C6-P7: 113.0
- C5-C6-C19: 114.6
- C5-C6-C22: 114.8
- P7-C6-C19: 119.0
- P7-C6-C22: 126.1
- C19-C6-C22: 58.4
- C6-P7-C8: 101.4
- C6-P7-C9: 109.2